Calculated vibrations of Cc1sc(/C=C/[C@@H]2[C@@H](C)C[C@H]2S(N)(=O)=O)c(/C=C/O)c1C, C15H21NO3S2 (gas phase, harmonic):

Harmonic vibrations (cm^-1): 17, 27, 38, 52, 62, 68, 77, 87, 100, 111, 117, 171, 172, 179, 196, 200, 231, 238, 254, 271, 278, 289, 312, 326, 338, 374, 390, 396, 418, 446, 464, 496, 512, 526, 531, 552, 570, 579, 630, 645, 672, 716, 741, 775, 840, 842, 868, 880, 904, 917, 928, 970, 970, 987, 998, 1003, 1040, 1063, 1075, 1082, 1105, 1112, 1124, 1137, 1152, 1161, 1173, 1182, 1189, 1209, 1234, 1249, 1252, 1257, 1282, 1302, 1315, 1326, 1362, 1367, 1372, 1395, 1404, 1414, 1420, 1421, 1452, 1486, 1489, 1493, 1500, 1502, 1504, 1508, 1517, 1590, 1610, 1695, 1720, 3031, 3034, 3036, 3042, 3059, 3071, 3094, 3100, 3103, 3109, 3111, 3123, 3130, 3130, 3137, 3143, 3173, 3204, 3538, 3653, 3797
Zero-point energy: 9.287 eV
Entropy at 298.15 K (vibrations below 60 cm^-1 counted as 60): 677.5 J/(mol K)
Rotational constants (GHz): 0.426, 0.147, 0.116